Relaxed molecules, calculated positions (Å). Atoms in no particular order

{"atoms": ["H", "H", "C", "H", "C", "H", "H", "H", "C", "H", "O", "C", "C", "C", "H", "N", "H", "C"],
 "positions": [[-1.757, -1.752, 2.105], [0.383, -3.023, 0.812], [-1.402, -0.419, -1.302], [1.49, 2.843, 0.369], [1.358, 1.414, -1.335], [-1.728, -2.201, 0.399], [-0.614, 2.22, -0.789], [1.776, 0.451, -1.586], [-0.591, 0.122, -0.242], [1.497, 2.185, -2.076], [-0.137, -2.824, 1.593], [0.071, 1.417, -0.553], [-0.477, -0.54, 0.918], [-1.114, -1.856, 1.232], [0.141, -0.11, 1.696], [-2.041, -0.836, -2.174], [1.791, 1.105, 0.815], [1.354, 1.803, 0.117]]}

Bonds of each atom but hydrogen, with their lengths:
C3: C9 1.440, N16 1.159
C5: H8 1.079, H10 1.078, C12 1.506, C18 1.503
C9: C3 1.440, C12 1.487, C13 1.340
O11: H2 0.959, C14 1.422
C12: C5 1.506, H7 1.082, C9 1.487, C18 1.498
C13: C9 1.340, C14 1.495, H15 1.083
C14: H1 1.089, H6 1.091, O11 1.422, C13 1.495
N16: C3 1.159
C18: H4 1.079, C5 1.503, C12 1.498, H17 1.080

Double bond: C9=C13
Triple bond: C3#N16

SMILES: N#C/C(=C\CO)C1CC1

Atoms in the order of the SMILES: N16, C3, C9, C13, C14, O11, C12, C18, C5


{"atoms": ["H", "H", "H", "H", "H", "N", "N", "H", "C", "C", "H", "C", "H", "C", "H", "Cl"],
 "positions": [[-1.857, -1.793, 0.017], [-1.368, 0.555, 0.826], [0.482, 1.412, -1.023], [0.298, 2.361, 0.464], [-0.721, -0.737, 1.845], [-0.953, -0.622, -1.537], [1.726, -0.358, 1.276], [-1.832, -0.137, -1.667], [0.77, 0.294, 0.757], [0.879, 1.58, -0.024], [2.613, 0.111, 1.092], [-0.927, -1.271, -0.223], [-0.895, -1.311, -2.272], [-0.632, -0.253, 0.874], [-0.127, -2.01, -0.225], [2.543, 2.179, -0.181]]}

Bonds of each atom but hydrogen, with their lengths:
N6: H8 1.012, C12 1.466, H13 1.009
N7: C9 1.268, H11 1.020
C9: N7 1.268, C10 1.509, C14 1.509
C10: H3 1.088, H4 1.089, C9 1.509, Cl16 1.775
C12: H1 1.093, N6 1.466, C14 1.525, H15 1.089
C14: H2 1.094, H5 1.089, C9 1.509, C12 1.525
Cl16: C10 1.775

Double bond: N7=C9

SMILES: N=C(CCl)CCN

Atoms in the order of the SMILES: N7, C9, C10, Cl16, C14, C12, N6


{"atoms": ["H", "C", "H", "C", "C", "H", "C", "C", "H", "C", "H", "H", "C", "H", "H", "H", "H", "H", "H", "C", "S"],
 "positions": [[-1.778, -2.643, -0.57], [2.692, 0.157, -0.284], [1.162, 2.616, 0.382], [1.298, 0.57, -0.39], [-2.638, -1.98, -0.504], [0.514, -1.089, 0.751], [0.871, 1.607, 0.668], [3.84, -0.193, -0.172], [-1.355, 0.524, -1.028], [0.288, -0.564, -0.179], [1.136, 0.99, -1.386], [1.373, 1.375, 1.606], [-1.023, 0.203, -0.038], [-1.209, 2.313, 0.48], [-2.845, -1.54, -1.478], [-3.503, -2.558, -0.188], [0.287, -1.286, -0.994], [-0.923, 1.262, 1.854], [4.851, -0.501, -0.076], [-0.657, 1.436, 0.812], [-2.381, -0.697, 0.732]]}

Bonds of each atom but hydrogen, with their lengths:
C2: C4 1.458, C8 1.205
C4: C2 1.458, C7 1.542, C10 1.533, H11 1.093
C5: H1 1.088, H15 1.089, H16 1.087, S21 1.800
C7: H3 1.088, C4 1.542, H12 1.089, C20 1.544
C8: C2 1.205, H19 1.061
C10: C4 1.533, H6 1.092, C13 1.525, H17 1.089
C13: H9 1.092, C10 1.525, C20 1.542, S21 1.802
C20: C7 1.544, C13 1.542, H14 1.088, H18 1.089
S21: C5 1.800, C13 1.802

Triple bond: C2#C8

SMILES: C#C[C@@H]1CC[C@H](SC)C1

Atoms in the order of the SMILES: C8, C2, C4, C7, C20, C13, S21, C5, C10